Proton affinities, computed (isolated molecules, 298.15 K, ±0.5 kcal/mol):

OCC=CF

| ion formed | atom | proton affinity (kcal/mol) |
| --- | --- | --- |
| [OH2+]CC=CF | O | 184.2 |

CS(=O)(=O)c1cc(N)ccn1

| ion formed | atom | proton affinity (kcal/mol) |
| --- | --- | --- |
| CS(=O)(=O)c1cc(N)cc[nH+]1 | N | 226.3 |
| CS(=O)(=[OH+])c1cc(N)ccn1 | O | 207.6 |
| CS(=O)(=O)c1cc([NH3+])ccn1 | N | 193.8 |

C=CC1CCN(OC(C)=O)C1

| ion formed | atom | proton affinity (kcal/mol) |
| --- | --- | --- |
| C=CC1CC[NH+](OC(C)=O)C1 | N | 225.1 |
| C=CC1CCN(OC(C)=[OH+])C1 | O | 212.5 |
| C=CC1CCN([OH+]C(C)=O)C1 | O | 190.5 |

CC(=O)N1CCOC(Br)C1

| ion formed | atom | proton affinity (kcal/mol) |
| --- | --- | --- |
| CC(=[OH+])N1CCOC(Br)C1 | O | 211.9 |
| CC(=O)N1CC[OH+]C(Br)C1 | O | 181.6 |

ONC(O)c1ncc(F)o1

| ion formed | atom | proton affinity (kcal/mol) |
| --- | --- | --- |
| ONC(O)c1[nH+]cc(F)o1 | N | 214.4 |
| O[NH2+]C(O)c1ncc(F)o1 | N | 207.5 |

O=C(O)C(C(=O)O)[N+](=O)[O-]

| ion formed | atom | proton affinity (kcal/mol) |
| --- | --- | --- |
| O=C(O)C(C(O)=[OH+])[N+](=O)[O-] | O | 185.6 |

C[Si](C)(C)NCC(=O)O

| ion formed | atom | proton affinity (kcal/mol) |
| --- | --- | --- |
| C[Si](C)(C)[NH2+]CC(=O)O | N | 225.3 |

CPN(C)C

| ion formed | atom | proton affinity (kcal/mol) |
| --- | --- | --- |
| CP[NH+](C)C | N | 223.2 |
| C[PH2+]N(C)C | P | 222.5 |

CC1CCCC1S(C)(=O)=O

| ion formed | atom | proton affinity (kcal/mol) |
| --- | --- | --- |
| CC1CCCC1S(C)(=O)=[OH+] | O | 198.7 |

CC(=O)C1CC(CN)C(=O)O1

| ion formed | atom | proton affinity (kcal/mol) |
| --- | --- | --- |
| CC(=O)C1CC(C[NH3+])C(=O)O1 | N | 223.9 |
| CC(=O)C1CC(CN)C(=O)[OH+]1 | O | 193.0 |

O=CCC(=O)C(=O)CCCO

| ion formed | atom | proton affinity (kcal/mol) |
| --- | --- | --- |
| O=CCC(=O)C(=[OH+])CCCO | O | 209.2 |
| O=CCC(=O)C(=O)CCC[OH2+] | O | 205.5 |
| O=CCC(=[OH+])C(=O)CCCO | O | 203.5 |